Isomers, computed (gas phase, 298.15 K)

C6H6ClNO2 (±0.009 eV):

| isomer | ΔH relative to the lowest isomer listed (eV) |
| --- | --- |
| C#CC/C=N/OC(=O)CCl | 0.019 |
| C#CC/C=N\OC(=O)CCl | 0.000 |

C10H17N3O3 (±0.03 eV):

| isomer | ΔH relative to the lowest isomer listed (eV) |
| --- | --- |
| CCc1nc(NC)c([C@H](O)CO)c(OC)n1 | 0.826 |
| CC(=O)NCNC(=O)[C@H](CC1CC1)C(N)=O | 0.000 |

C11H12N2O2 (±0.03 eV):

| isomer | ΔH relative to the lowest isomer listed (eV) |
| --- | --- |
| COc1nnccc1C#C[C@H]1CCOC1 | 3.153 |
| CN(C)c1cc(Oc2ccccc2)on1 | 1.911 |
| COC(=O)C1(/N=C/c2ccccn2)CC1 | 0.994 |
| Nc1ccc(-c2cc(CCO)on2)cc1 | 0.900 |
| COc1cc2cnc(CCO)cc2cn1 | 0.000 |

C6H10F3NO3S (±0.01 eV):

| isomer | ΔH relative to the lowest isomer listed (eV) |
| --- | --- |
| NS(=O)(=O)[C@H]1CC[C@@H](OC(F)(F)F)C1 | 0.058 |
| NS(=O)(=O)[C@H]1CC[C@H](OC(F)(F)F)C1 | 0.000 |